Calculated conformers (isolated molecules, atoms numbered as in the SMILES, hydrogens last, ±0.1 kcal/mol)

CC(=O)O[C@H](Cc1ccc(Cl)cc1)C(=O)O:

{"conformer": "1", "shape": "C1-C2-O4-C5 -177°; C2-O4-C5-C6 -171°; O4-C5-C6-C7 65°; C5-C6-C7-C8 87°; O4-C5-C14-O15 18°", "energy_above_the_lowest_kcal_per_mol": 0.00}
{"conformer": "2", "shape": "C1-C2-O4-C5 -174°; C2-O4-C5-C6 -168°; O4-C5-C6-C7 -68°; C5-C6-C7-C8 -100°; O4-C5-C14-O15 7°", "energy_above_the_lowest_kcal_per_mol": 0.31}
{"conformer": "3", "shape": "C1-C2-O4-C5 -179°; C2-O4-C5-C6 -170°; O4-C5-C6-C7 65°; C5-C6-C7-C8 88°; O4-C5-C14-O15 -165°", "energy_above_the_lowest_kcal_per_mol": 0.63}
{"conformer": "4", "shape": "C1-C2-O4-C5 -177°; C2-O4-C5-C6 -179°; O4-C5-C6-C7 -179°; C5-C6-C7-C8 -79°; O4-C5-C14-O15 37°", "energy_above_the_lowest_kcal_per_mol": 0.80}
{"conformer": "5", "shape": "C1-C2-O4-C5 180°; C2-O4-C5-C6 -82°; O4-C5-C6-C7 -53°; C5-C6-C7-C8 -87°; O4-C5-C14-O15 164°", "energy_above_the_lowest_kcal_per_mol": 1.46}

CC(=O)O[C@H](Cc1ccc(F)cc1)C(=O)O:

{"conformer": "1", "shape": "C1-C2-O4-C5 -177°; C2-O4-C5-C6 -170°; O4-C5-C6-C7 65°; C5-C6-C7-C8 -90°; O4-C5-C14-O15 18°", "energy_above_the_lowest_kcal_per_mol": 0.00}
{"conformer": "2", "shape": "C1-C2-O4-C5 -177°; C2-O4-C5-C6 -167°; O4-C5-C6-C7 -66°; C5-C6-C7-C8 83°; O4-C5-C14-O15 -174°", "energy_above_the_lowest_kcal_per_mol": 0.43}
{"conformer": "3", "shape": "C1-C2-O4-C5 -179°; C2-O4-C5-C6 -170°; O4-C5-C6-C7 65°; C5-C6-C7-C8 -91°; O4-C5-C14-O15 -165°", "energy_above_the_lowest_kcal_per_mol": 0.63}
{"conformer": "4", "shape": "C1-C2-O4-C5 -177°; C2-O4-C5-C6 -179°; O4-C5-C6-C7 -179°; C5-C6-C7-C8 -79°; O4-C5-C14-O15 38°", "energy_above_the_lowest_kcal_per_mol": 0.78}
{"conformer": "5", "shape": "C1-C2-O4-C5 179°; C2-O4-C5-C6 -83°; O4-C5-C6-C7 -54°; C5-C6-C7-C8 -88°; O4-C5-C14-O15 164°", "energy_above_the_lowest_kcal_per_mol": 1.49}

CC(=O)O[C@H](Cc1ccc(N)cc1)C(=O)O:

{"conformer": "1", "shape": "C1-C2-O4-C5 -177°; C2-O4-C5-C6 -171°; O4-C5-C6-C7 65°; C5-C6-C7-C8 87°; C9-C10-N11-H25 26°", "energy_above_the_lowest_kcal_per_mol": 0.00}
{"conformer": "2", "shape": "C1-C2-O4-C5 -173°; C2-O4-C5-C6 -167°; O4-C5-C6-C7 -68°; C5-C6-C7-C8 -100°; C9-C10-N11-H25 155°", "energy_above_the_lowest_kcal_per_mol": 0.28}
{"conformer": "3", "shape": "C1-C2-O4-C5 -180°; C2-O4-C5-C6 -170°; O4-C5-C6-C7 65°; C5-C6-C7-C8 -91°; C9-C10-N11-H25 -27°", "energy_above_the_lowest_kcal_per_mol": 0.62}
{"conformer": "4", "shape": "C1-C2-O4-C5 178°; C2-O4-C5-C6 -77°; O4-C5-C6-C7 -52°; C5-C6-C7-C8 -82°; C9-C10-N11-H25 -156°", "energy_above_the_lowest_kcal_per_mol": 1.19}

CC(=O)O[C@H](Cc1ccccc1)C(=O)O:

{"conformer": "1", "shape": "C1-C2-O4-C5 -176°; C2-O4-C5-C6 -170°; O4-C5-C6-C7 64°; C5-C6-C7-C8 -94°; O4-C5-C13-O14 17°", "energy_above_the_lowest_kcal_per_mol": 0.00}
{"conformer": "2", "shape": "C1-C2-O4-C5 -177°; C2-O4-C5-C6 -168°; O4-C5-C6-C7 -66°; C5-C6-C7-C8 -95°; O4-C5-C13-O14 -172°", "energy_above_the_lowest_kcal_per_mol": 0.58}
{"conformer": "3", "shape": "C1-C2-O4-C5 -178°; C2-O4-C5-C6 -179°; O4-C5-C6-C7 -179°; C5-C6-C7-C8 100°; O4-C5-C13-O14 37°", "energy_above_the_lowest_kcal_per_mol": 0.77}
{"conformer": "4", "shape": "C1-C2-O4-C5 175°; C2-O4-C5-C6 -155°; O4-C5-C6-C7 164°; C5-C6-C7-C8 -86°; O4-C5-C13-O14 105°; hydrogen bond O15-H···O3 1.85 Å", "energy_above_the_lowest_kcal_per_mol": 1.77}

CC(=O)O[C@H](Cc1cccs1)C(=O)O:

{"conformer": "1", "shape": "C1-C2-O4-C5 -177°; C2-O4-C5-C6 -170°; O4-C5-C6-C7 65°; C5-C6-C7-C8 -90°; O4-C5-C12-O13 17°", "energy_above_the_lowest_kcal_per_mol": 0.00}
{"conformer": "2", "shape": "C1-C2-O4-C5 -177°; C2-O4-C5-C6 -170°; O4-C5-C6-C7 65°; C5-C6-C7-C8 -107°; O4-C5-C12-O13 16°", "energy_above_the_lowest_kcal_per_mol": 0.04}
{"conformer": "3", "shape": "C1-C2-O4-C5 -177°; C2-O4-C5-C6 -168°; O4-C5-C6-C7 -67°; C5-C6-C7-C8 -99°; O4-C5-C12-O13 -173°", "energy_above_the_lowest_kcal_per_mol": 0.15}
{"conformer": "4", "shape": "C1-C2-O4-C5 -180°; C2-O4-C5-C6 -169°; O4-C5-C6-C7 65°; C5-C6-C7-C8 -91°; O4-C5-C12-O13 -166°", "energy_above_the_lowest_kcal_per_mol": 0.68}
{"conformer": "5", "shape": "C1-C2-O4-C5 178°; C2-O4-C5-C6 -78°; O4-C5-C6-C7 -57°; C5-C6-C7-C8 -86°; O4-C5-C12-O13 179°", "energy_above_the_lowest_kcal_per_mol": 0.82}

CC(=O)OC[C@H](C(=O)O)[C@@H]1CO1:

{"conformer": "1", "shape": "C1-C2-O4-C5 174°; C2-O4-C5-C6 -95°; O4-C5-C6-C7 63°; C5-C6-C7-O8 -90°; C6-C7-O9-H19 -174°", "energy_above_the_lowest_kcal_per_mol": 0.00}
{"conformer": "2", "shape": "C1-C2-O4-C5 179°; C2-O4-C5-C6 74°; O4-C5-C6-C7 170°; C5-C6-C7-O8 6°; C6-C7-O9-H19 7°; hydrogen bond O9-H···O12 1.91 Å", "energy_above_the_lowest_kcal_per_mol": 0.18}
{"conformer": "3", "shape": "C1-C2-O4-C5 -180°; C2-O4-C5-C6 179°; O4-C5-C6-C7 60°; C5-C6-C7-O8 -118°; C6-C7-O9-H19 -180°", "energy_above_the_lowest_kcal_per_mol": 0.50}
{"conformer": "4", "shape": "C1-C2-O4-C5 -180°; C2-O4-C5-C6 -97°; O4-C5-C6-C7 -171°; C5-C6-C7-O8 -89°; C6-C7-O9-H19 -178°", "energy_above_the_lowest_kcal_per_mol": 0.54}
{"conformer": "5", "shape": "C1-C2-O4-C5 -178°; C2-O4-C5-C6 -178°; O4-C5-C6-C7 -174°; C5-C6-C7-O8 7°; C6-C7-O9-H19 6°; hydrogen bond O9-H···O12 1.90 Å", "energy_above_the_lowest_kcal_per_mol": 1.04}